# Conformers (calculated, isolated molecules, atoms numbered as in the SMILES, hydrogens last, ±0.1 kcal/mol)

## O=C1OC[C@H](C2CCC2)[C@@H]1C1CCC1

conformer: shape, energy above the lowest (kcal/mol)
1: C4-C5-C6-C7 167°; C5-C10-C11-C12 174°, 0.00
2: C4-C5-C6-C7 69°; C5-C10-C11-C12 -176°, 0.10
3: C4-C5-C6-C7 163°; C5-C10-C11-C12 -82°, 0.75
4: C4-C5-C6-C7 66°; C5-C10-C11-C12 -81°, 1.02
5: C4-C5-C6-C7 63°; C5-C10-C11-C12 66°, 1.15

## O=C1OC[C@H](C2CCC2)[C@H]1[C@@H]1CO1

1: C4-C5-C6-C7 71°; C5-C10-C11-C12 141°, 0.00
2: C4-C5-C6-C7 61°; C5-C10-C11-C12 140°, 0.86
3: C4-C5-C6-C7 -67°; C5-C10-C11-C12 140°, 0.97
4: C4-C5-C6-C7 72°; C5-C10-C11-C12 22°, 1.13
5: C4-C5-C6-C7 63°; C5-C10-C11-C12 44°, 1.46